## Heats of reaction (computed, gas phase, 298.15 K, ±0.6 kcal/mol)

reaction	type	ΔH (kcal/mol)	ΔG (kcal/mol)
CNCCC1CCCN1 + ClCl -> CNCCC1NCCC1Cl + Cl	chlorination of a saturated carbon	-31.4	-30.6
CNCCC1CCCN1 + C -> CCC1CCCN1 + CNC	exchange of groups with methane	5.8	3.5